**Conformers (calculated, gas phase, atoms numbered as in the SMILES, hydrogens last, ±0.4 kJ/mol)**

O=C/C=C\C=C\C(F)(F)F:

conformer: shape | energy above the lowest (kJ/mol)
- 1: O1-C2-C3-C4 -180°; C3-C4-C5-C6 180°; C5-C6-C7-F8 0° | 0.0
- 2: O1-C2-C3-C4 172°; C3-C4-C5-C6 -46°; C5-C6-C7-F8 -121° | 11.8
- 3: O1-C2-C3-C4 -29°; C3-C4-C5-C6 32°; C5-C6-C7-F8 2° | 19.7

O=S(=O)(Nc1nccnn1)[C@@H]1CNC[C@@H]1[C@H](O)c1ccccn1:

- 1: O1-S2-N4-C5 163°; S2-N4-C5-N6 33°; O1-S2-C11-C12 47°; C14-C15-C16-O17 178°; C15-C16-O17-H35 80°; hydrogen bond O17-H···O3 1.97 Å | 0.0
- 2: O1-S2-N4-C5 165°; S2-N4-C5-N6 -149°; O1-S2-C11-C12 54°; C14-C15-C16-O17 175°; C15-C16-O17-H35 80°; hydrogen bond O17-H···O3 1.94 Å | 0.1
- 3: O1-S2-N4-C5 31°; S2-N4-C5-N6 33°; O1-S2-C11-C12 -179°; C14-C15-C16-O17 -63°; C15-C16-O17-H35 -124°; hydrogen bond N13-H···O17 2.25 Å; hydrogen bond O17-H···N23 1.92 Å | 8.7
- 4: O1-S2-N4-C5 164°; S2-N4-C5-N6 -149°; O1-S2-C11-C12 53°; C14-C15-C16-O17 82°; C15-C16-O17-H35 -91°; hydrogen bond O17-H···N23 2.10 Å | 14.2
- 5: O1-S2-N4-C5 159°; S2-N4-C5-N6 36°; O1-S2-C11-C12 44°; C14-C15-C16-O17 -63°; C15-C16-O17-H35 -121°; hydrogen bond O17-H···N23 1.95 Å | 16.9

CCCC(=O)OCC#N:

- 1: C1-C2-C3-C4 69°; C2-C3-C4-O5 19°; C3-C4-O6-C7 -176°; C4-O6-C7-C8 78° | 0.0
- 2: C1-C2-C3-C4 69°; C2-C3-C4-O5 15°; C3-C4-O6-C7 -179°; C4-O6-C7-C8 -79° | 0.0
- 3: C1-C2-C3-C4 -180°; C2-C3-C4-O5 4°; C3-C4-O6-C7 -178°; C4-O6-C7-C8 79° | 0.5
- 4: C1-C2-C3-C4 -70°; C2-C3-C4-O5 -16°; C3-C4-O6-C7 178°; C4-O6-C7-C8 179° | 0.6
- 5: C1-C2-C3-C4 -180°; C2-C3-C4-O5 0°; C3-C4-O6-C7 -180°; C4-O6-C7-C8 180° | 1.0

CN(C)[C@@H]1CC[C@H](c2ccccc2)C1:

- 1: C1-N2-C4-C5 175°; C6-C7-C8-C9 119° | 0.0
- 2: C1-N2-C4-C5 -66°; C6-C7-C8-C9 61° | 2.9
- 3: C1-N2-C4-C5 -53°; C6-C7-C8-C9 -64° | 3.0
- 4: C1-N2-C4-C5 -161°; C6-C7-C8-C9 -59° | 8.6
- 5: C1-N2-C4-C5 62°; C6-C7-C8-C9 -51° | 10.3

COc1ccc2cc(S(C)(=O)=O)oc2c1:

- 1: C1-O2-C3-C4 -179°; C7-C8-S9-C10 -114° | 0.0
- 2: C1-O2-C3-C4 1°; C7-C8-S9-C10 117° | 3.8

CCc1ccnc(C(N)=O)n1:

- 1: C1-C2-C3-C4 -112°; N6-C7-C8-N9 -2°; C7-C8-N9-H19 178° | 0.0
- 2: C1-C2-C3-C4 -109°; N6-C7-C8-N9 -180°; C7-C8-N9-H19 -180° | 2.1